Conformers of NC(=O)c1cc(/C=C/c2nnon2)ccn1 (calculated, isolated molecules, atoms numbered as in the SMILES, hydrogens last, ±0.1 kcal/mol):

conformer,shape,energy above the lowest (kcal/mol)
1,H17-N1-C2-O3 0°; N1-C2-C4-C5 180°; C5-C6-C7-C8 -1°; C7-C8-C9-N10 0°,0.00
2,H17-N1-C2-O3 0°; N1-C2-C4-C5 180°; C5-C6-C7-C8 -177°; C7-C8-C9-N10 0°,0.29
3,H17-N1-C2-O3 1°; N1-C2-C4-C5 -180°; C5-C6-C7-C8 -7°; C7-C8-C9-N10 -179°,1.25
4,H17-N1-C2-O3 1°; N1-C2-C4-C5 -180°; C5-C6-C7-C8 -173°; C7-C8-C9-N10 180°,1.50